A relaxed molecule, computed positions (Å). Atoms in the order of the SMILES, hydrogens last

22
C9H12O
O 0.222 3.008 -1.835
C 0.749 1.962 -1.526
C 0.104 0.893 -0.745
C 0.817 -0.237 -0.581
C 0.387 -1.467 0.084
C 1.418 -2.245 0.876
C 0.938 -2.779 -0.431
C -1.273 1.125 -0.243
C -1.627 0.843 1.193
C -1.517 2.260 0.710
H 1.788 1.741 -1.839
H 1.824 -0.255 -0.995
H -0.625 -1.484 0.455
H 1.080 -2.725 1.781
H 2.414 -1.830 0.920
H 0.270 -3.626 -0.423
H 1.609 -2.732 -1.276
H -2.057 0.961 -0.971
H -2.610 0.449 1.404
H -0.840 0.476 1.835
H -2.420 2.834 0.583
H -0.654 2.828 1.023

SMILES: O=C/C(=C/C1CC1)C1CC1